# Conformers, calculated (gas phase, atoms numbered as in the SMILES, hydrogens last, ±0.1 kcal/mol)

## CCO[C@@H]1CC[C@H]2CCC[C@H]2N1

conformer	shape	ΔE (kcal/mol)
1	C1-C2-O3-C4 177°; C2-O3-C4-C5 -174°; O3 on C4 axial; C8 on C7 axial; C10 on C11 equatorial	0.00
2	C1-C2-O3-C4 76°; C2-O3-C4-C5 -175°; O3 on C4 axial; C8 on C7 axial; C10 on C11 equatorial	0.85
3	C1-C2-O3-C4 -180°; C2-O3-C4-C5 -168°	0.91
4	C1-C2-O3-C4 -174°; C2-O3-C4-C5 -69°	0.99
5	C1-C2-O3-C4 -176°; C2-O3-C4-C5 -77°	1.65

## CC(C)(C)C1(NCc2cccc3ncncc23)CCCCCC1

conformer	shape	ΔE (kcal/mol)
1	C1-C2-C5-N6 -42°; C2-C5-N6-C7 -54°; C5-N6-C7-C8 -174°; N6-C7-C8-C9 -105°	0.00
2	C1-C2-C5-N6 51°; C2-C5-N6-C7 -80°; C5-N6-C7-C8 -173°; N6-C7-C8-C9 -107°	0.88
3	C1-C2-C5-N6 -161°; C2-C5-N6-C7 -58°; C5-N6-C7-C8 -166°; N6-C7-C8-C9 99°	1.50
4	C1-C2-C5-N6 48°; C2-C5-N6-C7 174°; C5-N6-C7-C8 -95°; N6-C7-C8-C9 -25°	1.80
5	C1-C2-C5-N6 -165°; C2-C5-N6-C7 -164°; C5-N6-C7-C8 -174°; N6-C7-C8-C9 10°	2.07

## C=C[C@@H](NC(C)=O)O/C=C/CC#N

conformer	shape	ΔE (kcal/mol)
1	C1-C2-C3-N4 18°; C2-C3-N4-C5 -124°; C3-N4-C5-C6 -171°; C2-C3-O8-C9 169°; C3-O8-C9-C10 -7°	0.00
2	C1-C2-C3-N4 18°; C2-C3-N4-C5 -123°; C3-N4-C5-C6 -178°; C2-C3-O8-C9 163°; C3-O8-C9-C10 -3°	0.03
3	C1-C2-C3-N4 110°; C2-C3-N4-C5 -120°; C3-N4-C5-C6 176°; C2-C3-O8-C9 165°; C3-O8-C9-C10 -3°	0.63
4	C1-C2-C3-N4 -121°; C2-C3-N4-C5 -121°; C3-N4-C5-C6 176°; C2-C3-O8-C9 163°; C3-O8-C9-C10 -2°	1.07
5	C1-C2-C3-N4 112°; C2-C3-N4-C5 -144°; C3-N4-C5-C6 -177°; C2-C3-O8-C9 172°; C3-O8-C9-C10 160°	1.48

## C=C[C@@H](NC(C)=O)O/C=C\CC#N

conformer	shape	ΔE (kcal/mol)
1	C1-C2-C3-N4 18°; C2-C3-N4-C5 -148°; C3-N4-C5-C6 -166°; C2-C3-O8-C9 171°; C3-O8-C9-C10 137°	0.00
2	C1-C2-C3-N4 -124°; C2-C3-N4-C5 -147°; C3-N4-C5-C6 -168°; C2-C3-O8-C9 171°; C3-O8-C9-C10 137°	0.13
3	C1-C2-C3-N4 119°; C2-C3-N4-C5 -147°; C3-N4-C5-C6 -171°; C2-C3-O8-C9 176°; C3-O8-C9-C10 137°	0.55
4	C1-C2-C3-N4 118°; C2-C3-N4-C5 -148°; C3-N4-C5-C6 -169°; C2-C3-O8-C9 176°; C3-O8-C9-C10 138°	0.61
5	C1-C2-C3-N4 114°; C2-C3-N4-C5 -143°; C3-N4-C5-C6 -177°; C2-C3-O8-C9 171°; C3-O8-C9-C10 163°	2.68

## O=C=C(CCl)B(O)O

conformer	shape	ΔE (kcal/mol)
1	C2-C3-C4-Cl5 115°; C2-C3-B6-O7 -167°; C3-B6-O7-H11 12°; C3-B6-O8-H12 -177°	0.00
2	C2-C3-C4-Cl5 -91°; C2-C3-B6-O7 -178°; C3-B6-O7-H11 -178°; C3-B6-O8-H12 -179°	3.09
3	C2-C3-C4-Cl5 5°; C2-C3-B6-O7 -180°; C3-B6-O7-H11 0°; C3-B6-O8-H12 -180°	3.61

## CC#CC/C(O)=C/C1CC1

conformer	shape	ΔE (kcal/mol)
1	C3-C4-C5-O6 -179°; C4-C5-O6-H16 178°; C5-C7-C8-C9 56°	0.00
2	C3-C4-C5-O6 -66°; C4-C5-O6-H16 176°; C5-C7-C8-C9 56°	1.13
3	C3-C4-C5-O6 65°; C4-C5-O6-H16 179°; C5-C7-C8-C9 57°	1.26
4	C3-C4-C5-O6 45°; C4-C5-O6-H16 -22°; C5-C7-C8-C9 -75°	2.66
5	C3-C4-C5-O6 45°; C4-C5-O6-H16 -21°; C5-C7-C8-C9 -145°	2.68